**Computed electron affinities of radicals (gas phase, 298.15 K, ±0.02 eV)**

radical: anion; electron affinity (eV)
[CH2]C(=O)Nc1cc(SC)[nH]n1: [CH2-]C(=O)Nc1cc(SC)[nH]n1; 1.881
CSc1cc([O])[nH]n1: CSc1cc([O-])[nH]n1; 2.371
[CH2]S(=O)c1cc(SC)n[nH]1: [CH2-]S(=O)c1cc(SC)n[nH]1; 2.477
CSC1=N[N]C(O)=C1: CSc1cc(O)[n-]n1; 2.568
CSC1=N[N]C=C1: CSc1cc[n-]n1; 2.667
CSc1cc([N]C(C)=O)n[nH]1: CSc1cc([N-]C(C)=O)n[nH]1; 2.701
CSC1=CC(SC)=N[N]1: CSc1cc(SC)[n-]n1; 2.716
CSC1=CC(NC(C)=O)=N[N]1: CSc1cc(NC(C)=O)n[n-]1; 2.803
CSC1=N[N]C(S(C)=O)=C1: CSc1cc(S(C)=O)[n-]n1; 3.207
CSC1=N[N]C([N+](=O)[O-])=C1: CSc1cc([N+](=O)[O-])[n-]n1; 3.632